Geometry of C#C[C@H]1CC[C@@H](C=C)[C@]1(NN)S(C)(=O)=O, C10H16N2O2S (calculated, isolated molecules, Å, at the energy minimum):

31
C#C[C@H]1CC[C@@H](C=C)[C@]1(NN)S(C)(=O)=O C10H16N2O2S
C -1.1775 -1.8797 0.0501
H 3.4979 -0.3341 3.1081
O 0.1372 2.2693 -1.5912
H -1.6080 -2.7053 -0.5134
H -2.1015 1.4821 0.9451
H -1.9271 0.9861 -1.8776
C 2.3604 1.9570 -0.3163
C -2.1185 0.1004 -1.2850
H -4.2008 0.3227 -1.4298
N -0.2865 0.7238 1.1188
H 0.5757 -3.1767 0.3149
H 2.8118 2.6610 -1.0127
O 1.6388 0.4213 -2.2922
H 3.0761 1.2024 -0.0076
H 0.4754 0.9505 1.7415
C 2.0748 -0.7714 1.3968
C 0.1944 0.0858 -0.0772
H -1.8864 -1.5949 0.8254
N -1.1624 1.8419 1.0329
H -3.6279 -1.1449 -0.4715
C 0.1729 -2.2375 0.6879
H -0.4139 -1.0300 -1.7683
C -3.3786 -0.2631 -1.0446
C -0.9083 -0.6768 -0.8556
H -0.9674 2.3866 0.1996
S 1.0537 1.2111 -1.2435
H 1.9452 2.4876 0.5361
C 1.1350 -1.0785 0.3236
H 1.7002 -1.3447 -0.5708
H 0.0873 -2.3184 1.7681
C 2.8280 -0.5338 2.3084

Rotational constants (GHz): 0.691, 0.577, 0.434